Calculated heats of reaction (isolated molecules, 298.15 K, machine-learned potential, ±3 kJ/mol)

{"reaction": "COC(=O)CC=CC(=O)CBr + C ⇌ CBr + COC(=O)CC=CC(C)=O", "type": "exchange of groups with methane", "heat_of_reaction_kj_per_mol": 2, "delta_g_kj_per_mol": -5}
{"reaction": "COC(=O)CC=CC(=O)CC#N + C ⇌ C=CCC(=O)OC + CC(=O)CC#N", "type": "exchange of groups with methane", "heat_of_reaction_kj_per_mol": 23, "delta_g_kj_per_mol": 11}
{"reaction": "COC(=O)CC=CC(=O)CC(=O)OC + NO ⇌ COC(=O)CC=CC(CC(=O)OC)=NO + O", "type": "oxime formation", "heat_of_reaction_kj_per_mol": -50, "delta_g_kj_per_mol": -44}